# Bonds broken and formed (computed, gas phase, 298.15 K, bond dissociation enthalpies in kcal/mol, from a machine-learned potential, ±0.5 kcal/mol)

Nc1cnncn1 + ClCl (chlorine) → NCl + Clc1cnncn1; broken N-C in Nc1cnncn1 106.9, Cl-Cl in ClCl (chlorine) 57.8; formed N-Cl in NCl 61.3, C-Cl in Clc1cnncn1 90.2; ΔH 164.7 - 151.5 = 13.2 kcal/mol